## Reaction energies, calculated (gas phase, 298.15 K, from a machine-learned potential, ±3 kJ/mol)

reaction	type	ΔH (kJ/mol)
CC(O)(C#N)Cc1cc(C2CC2)[nH]n1 = CC(=O)Cc1cc(C2CC2)[nH]n1 + C#N (hydrogen cyanide)	reverse of the addition of hydrogen cyanide to the carbonyl group	61
CC(Cc1cc(C2CC2)[nH]n1)=NO + O (water) = CC(=O)Cc1cc(C2CC2)[nH]n1 + NO (hydroxylamine)	reverse of the oxime formation	47
COC(C)(O)Cc1cc(C2CC2)[nH]n1 = CC(=O)Cc1cc(C2CC2)[nH]n1 + CO (methanol)	reverse of the addition of methanol to the carbonyl group	47
CC(O)(O)Cc1cc(C2CC2)[nH]n1 = CC(=O)Cc1cc(C2CC2)[nH]n1 + O (water)	reverse of the hydration of the carbonyl group	33